Computed acidities (isolated molecules, 298.15 K, ±0.02 eV):

O=[N+]([O-])c1ncccc1O

| ion formed | atom | deprotonation enthalpy (eV) |
| --- | --- | --- |
| O=[N+]([O-])c1ncccc1[O-] | O | 14.527 |

OCc1cccnc1C(F)(F)F

| ion formed | atom | deprotonation enthalpy (eV) |
| --- | --- | --- |
| [O-]Cc1cccnc1C(F)(F)F | O | 15.594 |

OCc1cccnc1Cl

| ion formed | atom | deprotonation enthalpy (eV) |
| --- | --- | --- |
| [O-]Cc1cccnc1Cl | O | 15.653 |

OCc1cccnc1O

| ion formed | atom | deprotonation enthalpy (eV) |
| --- | --- | --- |
| [O-]c1ncccc1CO | O | 14.919 |

OCc1ncccc1-c1ccccc1

| ion formed | atom | deprotonation enthalpy (eV) |
| --- | --- | --- |
| [O-]Cc1ncccc1-c1ccccc1 | O | 15.966 |

OCc1ncccc1C(F)(F)F

| ion formed | atom | deprotonation enthalpy (eV) |
| --- | --- | --- |
| [O-]Cc1ncccc1C(F)(F)F | O | 16.071 |

OCc1ncccc1Cc1ccccc1

| ion formed | atom | deprotonation enthalpy (eV) |
| --- | --- | --- |
| [O-]Cc1ncccc1Cc1ccccc1 | O | 15.876 |

OCc1ncccc1S

| ion formed | atom | deprotonation enthalpy (eV) |
| --- | --- | --- |
| OCc1ncccc1[S-] | S | 14.246 |

Oc1cccnc1C(F)(F)F

| ion formed | atom | deprotonation enthalpy (eV) |
| --- | --- | --- |
| [O-]c1cccnc1C(F)(F)F | O | 14.465 |

Oc1cccnc1O

| ion formed | atom | deprotonation enthalpy (eV) |
| --- | --- | --- |
| [O-]c1cccnc1O | O | 14.650 |
| [O-]c1ncccc1O | O | 14.655 |

Oc1cccnc1S

| ion formed | atom | deprotonation enthalpy (eV) |
| --- | --- | --- |
| Oc1cccnc1[S-] | S | 14.145 |
| [O-]c1cccnc1S | O | 14.482 |

Oc1ncccc1-c1ccccc1

| ion formed | atom | deprotonation enthalpy (eV) |
| --- | --- | --- |
| [O-]c1ncccc1-c1ccccc1 | O | 14.850 |